Conformers (calculated, isolated molecules, atoms numbered as in the SMILES, hydrogens last, ±0.1 kcal/mol):

**CS(=O)(=O)[C@@H](C(=O)C1CCCC1)c1[nH]ccc1[C@@H](F)NO**

conformer: shape | relative energy (kcal/mol)
- 1: C1-S2-C5-C6 -73°; S2-C5-C6-O7 74°; C5-C6-C8-C9 -166°; S2-C5-C13-N14 48°; C16-C17-C18-F19 3°; hydrogen bond N14-H···O3 2.09 Å | 0.00
- 2: C1-S2-C5-C6 171°; S2-C5-C6-O7 57°; C5-C6-C8-C9 -178°; S2-C5-C13-N14 -66°; C16-C17-C18-F19 146° | 1.01
- 3: C1-S2-C5-C6 175°; S2-C5-C6-O7 99°; C5-C6-C8-C9 131°; S2-C5-C13-N14 -55°; C16-C17-C18-F19 119° | 2.14
- 4: C1-S2-C5-C6 52°; S2-C5-C6-O7 7°; C5-C6-C8-C9 147°; S2-C5-C13-N14 -60°; C16-C17-C18-F19 -154°; hydrogen bond N14-H···O4 2.17 Å | 2.17

**CS(=O)(=O)/C(C(=O)O)=C(/OC(=O)N1C[C@@H](CO)CS1)c1c[nH]nn1**

- 1: C1-S2-C5-C6 87°; S2-C5-C6-O7 -66°; C5-C6-O8-H28 170°; C5-C9-O10-C11 108°; C9-O10-C11-O12 15°; hydrogen bond O8-H···O17 1.87 Å | 0.00
- 2: C1-S2-C5-C6 94°; S2-C5-C6-O7 122°; C5-C6-O8-H28 176°; C5-C9-O10-C11 99°; C9-O10-C11-O12 15° | 2.08
- 3: C1-S2-C5-C6 85°; S2-C5-C6-O7 -61°; C5-C6-O8-H28 -179°; C5-C9-O10-C11 119°; C9-O10-C11-O12 1° | 4.05
- 4: C1-S2-C5-C6 85°; S2-C5-C6-O7 -62°; C5-C6-O8-H28 -178°; C5-C9-O10-C11 122°; C9-O10-C11-O12 -7° | 5.28